# Calculated bond dissociation enthalpies (isolated molecules, 298.15 K, from a machine-learned potential, ±0.6 kcal/mol)

## C#CCNC(=O)c1cccc([N+](=O)[O-])c1

bond	radicals formed	bond dissociation enthalpy (kcal/mol)
C-C	[C]#C + [CH2]NC(=O)c1cccc([N+](=O)[O-])c1	115.9
C-N	C#C[CH2] + [NH]C(=O)c1cccc([N+](=O)[O-])c1	82.0
C-N	C#CC[NH] + O=[C]c1cccc([N+](=O)[O-])c1	97.6
C-C	C#CCN[C]=O + O=[N+]([O-])c1c[c]ccc1	101.7
C-H	[C]#CCNC(=O)c1cccc([N+](=O)[O-])c1 + [H]	133.9
C-H	C#C[CH]NC(=O)c1cccc([N+](=O)[O-])c1 + [H]	82.3
N-H	C#CC[N]C(=O)c1cccc([N+](=O)[O-])c1 + [H]	107.8
C-H	C#CCNC(=O)c1[c]ccc([N+](=O)[O-])c1 + [H]	112.4
C-H	C#CCNC(=O)c1c[c]cc([N+](=O)[O-])c1 + [H]	113.7
C-H	C#CCNC(=O)c1cc[c]c([N+](=O)[O-])c1 + [H]	115.8
C-H	C#CCNC(=O)c1[c]c([N+](=O)[O-])ccc1 + [H]	113.7
C-N	C#CCNC(=O)c1c[c]ccc1 + O=[N+][O-]	73.1

## OCCC=Cc1cccc(B(O)O)c1

bond	radicals formed	bond dissociation enthalpy (kcal/mol)
C-O	[OH] + [CH2]CC=Cc1cccc(B(O)O)c1	95.5
C-C	[CH2]O + [CH2]C=Cc1cccc(B(O)O)c1	68.6
C-C	[CH2]CO + [CH]=Cc1cccc(B(O)O)c1	102.1
C-C	[CH]=CCCO + OB(O)c1c[c]ccc1	116.6
C-B	OCCC=Cc1c[c]ccc1 + O[B]O	117.3
B-O	O[B]c1cccc(C=CCCO)c1 + [OH]	148.4
O-H	[O]CCC=Cc1cccc(B(O)O)c1 + [H]	106.1
C-H	O[CH]CC=Cc1cccc(B(O)O)c1 + [H]	94.8
C-H	OC[CH]C=Cc1cccc(B(O)O)c1 + [H]	81.8
C-H	OCC[C]=Cc1cccc(B(O)O)c1 + [H]	107.8
C-H	OCCC=[C]c1cccc(B(O)O)c1 + [H]	104.3
C-H	OCCC=Cc1[c]ccc(B(O)O)c1 + [H]	111.8
C-H	OCCC=Cc1c[c]cc(B(O)O)c1 + [H]	112.4
C-H	OCCC=Cc1cc[c]c(B(O)O)c1 + [H]	111.9
O-H	[O]B(O)c1cccc(C=CCCO)c1 + [H]	115.1
C-H	OCCC=Cc1[c]c(B(O)O)ccc1 + [H]	107.6